Calculated conformers (isolated molecules, atoms numbered as in the SMILES, hydrogens last, ±0.4 kJ/mol)

**CN[C@](C)(O[C@H]1CCC[C@@H]1[N+](=O)[O-])C(N)=O**

conformer	shape	relative energy (kJ/mol)
1	C1-N2-C3-C4 37°; N2-C3-O5-C6 -48°; C3-O5-C6-C7 92°; C9-C10-N11-O12 143°; N2-C3-C14-N15 153°; hydrogen bond N2-H···O16 2.11 Å; hydrogen bond N15-H···O12 2.22 Å	0.0
2	C1-N2-C3-C4 -169°; N2-C3-O5-C6 59°; C3-O5-C6-C7 111°; C9-C10-N11-O12 -62°; N2-C3-C14-N15 126°	7.6
3	C1-N2-C3-C4 58°; N2-C3-O5-C6 -59°; C3-O5-C6-C7 153°; C9-C10-N11-O12 -81°; N2-C3-C14-N15 19°	15.8
4	C1-N2-C3-C4 56°; N2-C3-O5-C6 168°; C3-O5-C6-C7 142°; C9-C10-N11-O12 122°; N2-C3-C14-N15 -32°	17.8
5	C1-N2-C3-C4 -39°; N2-C3-O5-C6 83°; C3-O5-C6-C7 179°; C9-C10-N11-O12 -10°; N2-C3-C14-N15 150°	21.8

**CN[C@](C)(O[C@@H]1CCC[C@H]1[N+](=O)[O-])C(N)=O**

conformer	shape	relative energy (kJ/mol)
1	C1-N2-C3-C4 30°; N2-C3-O5-C6 -48°; C3-O5-C6-C7 -152°; C9-C10-N11-O12 -104°; N2-C3-C14-N15 151°; hydrogen bond N2-H···O16 2.13 Å	0.0
2	C1-N2-C3-C4 55°; N2-C3-O5-C6 -72°; C3-O5-C6-C7 -124°; C9-C10-N11-O12 -109°; N2-C3-C14-N15 -27°; hydrogen bond N2-H···O13 2.24 Å	3.8
3	C1-N2-C3-C4 -50°; N2-C3-O5-C6 60°; C3-O5-C6-C7 -128°; C9-C10-N11-O12 -121°; N2-C3-C14-N15 94°	13.3
4	C1-N2-C3-C4 47°; N2-C3-O5-C6 -64°; C3-O5-C6-C7 -154°; C9-C10-N11-O12 -100°; N2-C3-C14-N15 13°; hydrogen bond N15-H···O13 2.26 Å	13.5
5	C1-N2-C3-C4 -53°; N2-C3-O5-C6 -61°; C3-O5-C6-C7 -153°; C9-C10-N11-O12 -103°; N2-C3-C14-N15 20°	16.4

**CCNCCl**

conformer	shape	relative energy (kJ/mol)
1	C1-C2-N3-C4 177°; C2-N3-C4-Cl5 63°	0.0
2	C1-C2-N3-C4 -62°; C2-N3-C4-Cl5 -59°	2.3
3	C1-C2-N3-C4 95°; C2-N3-C4-Cl5 -66°	7.2
4	C1-C2-N3-C4 -178°; C2-N3-C4-Cl5 -81°	20.6
5	C1-C2-N3-C4 178°; C2-N3-C4-Cl5 178°	24.2

**CC(=O)Oc1cc(C(C)=O)cc(C(F)(F)F)c1**

conformer	shape	relative energy (kJ/mol)
1	C1-C2-O4-C5 -179°; C2-O4-C5-C6 -124°; C6-C7-C8-C9 -180°; C11-C12-C13-F14 -160°	0.0
2	C1-C2-O4-C5 -180°; C2-O4-C5-C6 -54°; C6-C7-C8-C9 2°; C11-C12-C13-F14 -86°	0.6
3	C1-C2-O4-C5 -179°; C2-O4-C5-C6 -53°; C6-C7-C8-C9 2°; C11-C12-C13-F14 -43°	0.8
4	C1-C2-O4-C5 -3°; C2-O4-C5-C6 -84°; C6-C7-C8-C9 -177°; C11-C12-C13-F14 152°	20.1
5	C1-C2-O4-C5 0°; C2-O4-C5-C6 -95°; C6-C7-C8-C9 -3°; C11-C12-C13-F14 35°	21.8

**C#CCCOC(=N)CC(C)C**

conformer	shape	relative energy (kJ/mol)
1	C2-C3-C4-O5 179°; C3-C4-O5-C6 180°; C4-O5-C6-N7 -1°; O5-C6-C8-C9 -62°; C6-C8-C9-C10 178°	0.0
2	C2-C3-C4-O5 64°; C3-C4-O5-C6 -174°; C4-O5-C6-N7 -3°; O5-C6-C8-C9 -58°; C6-C8-C9-C10 180°	0.0
3	C2-C3-C4-O5 -59°; C3-C4-O5-C6 -78°; C4-O5-C6-N7 -1°; O5-C6-C8-C9 62°; C6-C8-C9-C10 60°	0.9
4	C2-C3-C4-O5 179°; C3-C4-O5-C6 178°; C4-O5-C6-N7 1°; O5-C6-C8-C9 102°; C6-C8-C9-C10 177°	2.8

**CC(=O)[C@H]1c2n[nH]nc2[C@H]1C(=O)B(O)O**

conformer	shape	relative energy (kJ/mol)
1	C1-C2-C4-C5 64°; C9-C10-C11-O12 -10°; C10-C11-B13-O14 -173°; C11-B13-O14-H22 1°; C11-B13-O15-H23 179°	0.0
2	C1-C2-C4-C5 4°; C9-C10-C11-O12 3°; C10-C11-B13-O14 -39°; C11-B13-O14-H22 -16°; C11-B13-O15-H23 6°; hydrogen bond O14-H···O3 1.90 Å	15.1
3	C1-C2-C4-C5 165°; C9-C10-C11-O12 -168°; C10-C11-B13-O14 -135°; C11-B13-O14-H22 -5°; C11-B13-O15-H23 9°; hydrogen bond O15-H···O3 1.94 Å	18.1